# Computed bond dissociation enthalpies of COc1ccc2ccc(S(C)(=O)=O)nc2c1 (gas phase, 298.15 K, ±3 kJ/mol)

{"bond": "C-H", "radicals_formed": "COc1ccc2c[c]c(S(C)(=O)=O)nc2c1 + [H]", "bond_dissociation_enthalpy_kj_per_mol": 486.0}
{"bond": "C-H", "radicals_formed": "COc1[c]c2nc(S(C)(=O)=O)ccc2cc1 + [H]", "bond_dissociation_enthalpy_kj_per_mol": 483.3}
{"bond": "C-H", "radicals_formed": "COc1[c]cc2ccc(S(C)(=O)=O)nc2c1 + [H]", "bond_dissociation_enthalpy_kj_per_mol": 480.3}
{"bond": "C-H", "radicals_formed": "COc1c[c]c2ccc(S(C)(=O)=O)nc2c1 + [H]", "bond_dissociation_enthalpy_kj_per_mol": 474.5}
{"bond": "C-H", "radicals_formed": "COc1ccc2[c]cc(S(C)(=O)=O)nc2c1 + [H]", "bond_dissociation_enthalpy_kj_per_mol": 471.7}
{"bond": "C-H", "radicals_formed": "[CH2]S(=O)(=O)c1ccc2ccc(OC)cc2n1 + [H]", "bond_dissociation_enthalpy_kj_per_mol": 438.2}
{"bond": "C-O", "radicals_formed": "C[O] + CS(=O)(=O)c1ccc2cc[c]cc2n1", "bond_dissociation_enthalpy_kj_per_mol": 435.0}
{"bond": "C-H", "radicals_formed": "[CH2]Oc1ccc2ccc(S(C)(=O)=O)nc2c1 + [H]", "bond_dissociation_enthalpy_kj_per_mol": 412.8}
{"bond": "C-S", "radicals_formed": "COc1ccc2cc[c]nc2c1 + C[S](=O)=O", "bond_dissociation_enthalpy_kj_per_mol": 317.3}
{"bond": "C-S", "radicals_formed": "COc1ccc2ccc([S](=O)=O)nc2c1 + [CH3]", "bond_dissociation_enthalpy_kj_per_mol": 303.7}
{"bond": "C-O", "radicals_formed": "[CH3] + CS(=O)(=O)c1ccc2ccc([O])cc2n1", "bond_dissociation_enthalpy_kj_per_mol": 282.0}